Conformers, calculated (gas phase, atoms numbered as in the SMILES, hydrogens last, ±0.1 kcal/mol)

CNc1ccc([C@@](N)(NO)Oc2nnno2)c(CC(F)F)c1

conformer: shape | ΔE (kcal/mol)
1: C1-N2-C3-C4 -16°; C5-C6-C7-N8 150°; C6-C7-N8-H29 -62°; C6-C7-N9-O10 -169°; C7-N9-O10-H32 -113°; hydrogen bond N8-H···N13 2.18 Å | 0.00
2: C1-N2-C3-C4 -16°; C5-C6-C7-N8 177°; C6-C7-N8-H29 -68°; C6-C7-N9-O10 -171°; C7-N9-O10-H32 -112°; hydrogen bond N8-H···N13 2.20 Å | 0.18
3: C1-N2-C3-C4 167°; C5-C6-C7-N8 -7°; C6-C7-N8-H29 179°; C6-C7-N9-O10 -59°; C7-N9-O10-H32 109°; hydrogen bond N9-H···N13 2.29 Å | 2.40
4: C1-N2-C3-C4 -165°; C5-C6-C7-N8 114°; C6-C7-N8-H29 153°; C6-C7-N9-O10 66°; C7-N9-O10-H32 -114°; hydrogen bond N9-H···N13 2.18 Å | 3.09
5: C1-N2-C3-C4 -17°; C5-C6-C7-N8 -172°; C6-C7-N8-H29 168°; C6-C7-N9-O10 -171°; C7-N9-O10-H32 -112° | 4.07

COCNC(=O)OCC1CC1

1: C1-O2-C3-N4 -69°; O2-C3-N4-C5 98°; C3-N4-C5-O6 9°; N4-C5-O7-C8 -178°; C5-O7-C8-C9 -176° | 0.00
2: C1-O2-C3-N4 68°; O2-C3-N4-C5 83°; C3-N4-C5-O6 11°; N4-C5-O7-C8 -176°; C5-O7-C8-C9 79° | 1.51
3: C1-O2-C3-N4 -174°; O2-C3-N4-C5 83°; C3-N4-C5-O6 17°; N4-C5-O7-C8 -178°; C5-O7-C8-C9 179° | 1.55
4: C1-O2-C3-N4 -66°; O2-C3-N4-C5 -75°; C3-N4-C5-O6 168°; N4-C5-O7-C8 -179°; C5-O7-C8-C9 -177° | 2.37

C=C[C@@H](OC/C=C\Oc1ccccc1)[N+](=O)[O-]

1: C1-C2-C3-O4 4°; C2-C3-O4-C5 -170°; C3-O4-C5-C6 60°; O4-C5-C6-C7 -97°; C6-C7-O8-C9 -161° | 0.00
2: C1-C2-C3-O4 139°; C2-C3-O4-C5 -172°; C3-O4-C5-C6 63°; O4-C5-C6-C7 -99°; C6-C7-O8-C9 -166° | 0.50
3: C1-C2-C3-O4 5°; C2-C3-O4-C5 -154°; C3-O4-C5-C6 -60°; O4-C5-C6-C7 107°; C6-C7-O8-C9 -154° | 0.65
4: C1-C2-C3-O4 135°; C2-C3-O4-C5 -157°; C3-O4-C5-C6 -62°; O4-C5-C6-C7 111°; C6-C7-O8-C9 -154° | 0.88

C[Si](C)(C)[C@@]1([C@@H](O)c2nc(Cl)no2)C[C@H](F)CC[C@H]1N

1: C1-Si2-C5-C6 39°; Si2-C5-C6-O7 -64°; C5-C6-O7-H31 -32°; C5-C6-C8-N9 81°; C18-C19-N20-H40 53°; Si2 on C5 axial; C6 on C5 equatorial; F16 on C15 equatorial; N20 on C19 equatorial; hydrogen bond O7-H···N20 1.83 Å | 0.00
2: C1-Si2-C5-C6 -90°; Si2-C5-C6-O7 61°; C5-C6-O7-H31 79°; C5-C6-C8-N9 -86°; C18-C19-N20-H40 -156°; Si2 on C5 axial; C6 on C5 equatorial; F16 on C15 equatorial; N20 on C19 equatorial | 0.35
3: C1-Si2-C5-C6 33°; Si2-C5-C6-O7 -60°; C5-C6-O7-H31 -36°; C5-C6-C8-N9 -84°; C18-C19-N20-H40 -64°; Si2 on C5 axial; C6 on C5 equatorial; F16 on C15 equatorial; N20 on C19 equatorial; hydrogen bond O7-H···N20 1.86 Å | 0.67
4: C1-Si2-C5-C6 159°; Si2-C5-C6-O7 -69°; C5-C6-O7-H31 99°; C5-C6-C8-N9 -109°; C18-C19-N20-H40 -168°; Si2 on C5 axial; C6 on C5 equatorial; F16 on C15 equatorial; N20 on C19 equatorial; hydrogen bond O7-H···N9 2.20 Å; hydrogen bond N20-H···O7 2.11 Å | 0.79

C[Si](C)(C)[C@@]1([C@H](O)c2nc(Cl)no2)C[C@H](F)CC[C@@H]1N

1: C1-Si2-C5-C6 -159°; Si2-C5-C6-O7 -51°; C5-C6-O7-H31 -48°; C5-C6-C8-N9 84°; C18-C19-N20-H40 -35°; hydrogen bond O7-H···N20 1.89 Å; hydrogen bond N20-H···N9 2.23 Å | 0.00
2: C1-Si2-C5-C6 -159°; Si2-C5-C6-O7 -51°; C5-C6-O7-H31 -47°; C5-C6-C8-N9 -86°; C18-C19-N20-H40 -24°; hydrogen bond O7-H···N20 1.89 Å | 0.27
3: C1-Si2-C5-C6 160°; Si2-C5-C6-O7 173°; C5-C6-O7-H31 57°; C5-C6-C8-N9 -113°; C18-C19-N20-H40 -42°; Si2 on C5 axial; C6 on C5 equatorial; F16 on C15 equatorial; N20 on C19 axial; hydrogen bond O7-H···N20 1.80 Å | 0.28
4: C1-Si2-C5-C6 -150°; Si2-C5-C6-O7 -57°; C5-C6-O7-H31 -142°; C5-C6-C8-N9 122°; C18-C19-N20-H40 22°; Si2 on C5 axial; C6 on C5 equatorial; F16 on C15 equatorial; N20 on C19 axial; hydrogen bond O7-H···N9 2.10 Å | 0.88

CC(=O)NCNc1cccc(C2CC2)c1

1: C1-C2-N4-C5 -175°; C2-N4-C5-N6 66°; N4-C5-N6-C7 60°; C5-N6-C7-C8 -156°; C10-C11-C12-C13 49° | 0.00
2: C1-C2-N4-C5 -175°; C2-N4-C5-N6 66°; N4-C5-N6-C7 60°; C5-N6-C7-C8 33°; C10-C11-C12-C13 -126° | 0.01
3: C1-C2-N4-C5 -173°; C2-N4-C5-N6 65°; N4-C5-N6-C7 59°; C5-N6-C7-C8 30°; C10-C11-C12-C13 62° | 0.04
4: C1-C2-N4-C5 177°; C2-N4-C5-N6 -121°; N4-C5-N6-C7 84°; C5-N6-C7-C8 169°; C10-C11-C12-C13 34° | 0.48